Computed conformers (gas phase, atoms numbered as in the SMILES, hydrogens last, ±0.1 kcal/mol):

**C=C[C@@H](S/C=C/[Si](C)(C)C)C1CCC1**

conformer  shape                                                                                          energy above the lowest (kcal/mol)
1          C1-C2-C3-S4 118°; C2-C3-S4-C5 -61°; C3-S4-C5-C6 -169°; C5-C6-Si7-C8 -124°; C2-C3-C11-C12 171°  0.00
2          C1-C2-C3-S4 116°; C2-C3-S4-C5 -65°; C3-S4-C5-C6 -160°; C5-C6-Si7-C8 -118°; C2-C3-C11-C12 69°   0.95
3          C1-C2-C3-S4 116°; C2-C3-S4-C5 -64°; C3-S4-C5-C6 173°; C5-C6-Si7-C8 118°; C2-C3-C11-C12 68°     1.01
4          C1-C2-C3-S4 116°; C2-C3-S4-C5 -65°; C3-S4-C5-C6 175°; C5-C6-Si7-C8 120°; C2-C3-C11-C12 51°     1.15
5          C1-C2-C3-S4 116°; C2-C3-S4-C5 -64°; C3-S4-C5-C6 -157°; C5-C6-Si7-C8 -117°; C2-C3-C11-C12 53°   1.16

**C=C[C@@H](S/C=C\[Si](C)(C)C)C1CCC1**

conformer  shape                                                                                        energy above the lowest (kcal/mol)
1          C1-C2-C3-S4 -117°; C2-C3-S4-C5 66°; C3-S4-C5-C6 150°; C5-C6-Si7-C8 -61°; C2-C3-C11-C12 173°  0.00
2          C1-C2-C3-S4 119°; C2-C3-S4-C5 -64°; C3-S4-C5-C6 176°; C5-C6-Si7-C8 59°; C2-C3-C11-C12 171°   0.29
3          C1-C2-C3-S4 118°; C2-C3-S4-C5 -65°; C3-S4-C5-C6 177°; C5-C6-Si7-C8 56°; C2-C3-C11-C12 -53°   1.39
4          C1-C2-C3-S4 119°; C2-C3-S4-C5 72°; C3-S4-C5-C6 149°; C5-C6-Si7-C8 61°; C2-C3-C11-C12 172°    1.39

**C=C[C@@H](S/C=C/[Si](C)(C)C)c1ccc(C#N)cc1**

conformer  shape                                                                                            energy above the lowest (kcal/mol)
1          C1-C2-C3-S4 -127°; C2-C3-S4-C5 -172°; C3-S4-C5-C6 -165°; C5-C6-Si7-C8 -123°; C2-C3-C11-C12 -71°  0.00
2          C1-C2-C3-S4 113°; C2-C3-S4-C5 175°; C3-S4-C5-C6 163°; C5-C6-Si7-C8 124°; C2-C3-C11-C12 116°      0.18
3          C1-C2-C3-S4 -5°; C2-C3-S4-C5 -67°; C3-S4-C5-C6 164°; C5-C6-Si7-C8 120°; C2-C3-C11-C12 137°       0.45
4          C1-C2-C3-S4 -1°; C2-C3-S4-C5 -178°; C3-S4-C5-C6 -177°; C5-C6-Si7-C8 -3°; C2-C3-C11-C12 -59°      0.69

**C=C[C@@H](S/C=C/c1ccc(C#N)cc1)C(C)=O**

conformer  shape                                                                                        energy above the lowest (kcal/mol)
1          C1-C2-C3-S4 111°; C2-C3-S4-C5 60°; C3-S4-C5-C6 -152°; C5-C6-C7-C8 6°; C2-C3-C15-C16 149°     0.00
2          C1-C2-C3-S4 124°; C2-C3-S4-C5 -172°; C3-S4-C5-C6 161°; C5-C6-C7-C8 171°; C2-C3-C15-C16 -37°  0.53
3          C1-C2-C3-S4 123°; C2-C3-S4-C5 -175°; C3-S4-C5-C6 173°; C5-C6-C7-C8 -9°; C2-C3-C15-C16 -38°   0.55
4          C1-C2-C3-S4 122°; C2-C3-S4-C5 -179°; C3-S4-C5-C6 -175°; C5-C6-C7-C8 -8°; C2-C3-C15-C16 -40°  0.57

**C=C[C@@H](S/C=C/c1ccc(C#N)cc1)C(F)F**

conformer  shape                                                                                        energy above the lowest (kcal/mol)
1          C1-C2-C3-S4 113°; C2-C3-S4-C5 50°; C3-S4-C5-C6 -144°; C5-C6-C7-C8 10°; C2-C3-C15-F16 62°     0.00
2          C1-C2-C3-S4 114°; C2-C3-S4-C5 -70°; C3-S4-C5-C6 -152°; C5-C6-C7-C8 9°; C2-C3-C15-F16 60°     0.00
3          C1-C2-C3-S4 5°; C2-C3-S4-C5 -155°; C3-S4-C5-C6 154°; C5-C6-C7-C8 171°; C2-C3-C15-F16 173°    0.39
4          C1-C2-C3-S4 120°; C2-C3-S4-C5 -159°; C3-S4-C5-C6 147°; C5-C6-C7-C8 -15°; C2-C3-C15-F16 178°  0.41
5          C1-C2-C3-S4 -113°; C2-C3-S4-C5 -153°; C3-S4-C5-C6 154°; C5-C6-C7-C8 171°; C2-C3-C15-F16 61°  0.76

**C=C[C@@H](S/C=C\c1ccc(C#N)cc1)C(F)F**

conformer  shape                                                                                        energy above the lowest (kcal/mol)
1          C1-C2-C3-S4 115°; C2-C3-S4-C5 -71°; C3-S4-C5-C6 -163°; C5-C6-C7-C8 155°; C2-C3-C15-F16 -57°  0.00
2          C1-C2-C3-S4 118°; C2-C3-S4-C5 -67°; C3-S4-C5-C6 -169°; C5-C6-C7-C8 -17°; C2-C3-C15-F16 177°  0.53
3          C1-C2-C3-S4 119°; C2-C3-S4-C5 -159°; C3-S4-C5-C6 166°; C5-C6-C7-C8 24°; C2-C3-C15-F16 60°    0.62
4          C1-C2-C3-S4 112°; C2-C3-S4-C5 60°; C3-S4-C5-C6 174°; C5-C6-C7-C8 -157°; C2-C3-C15-F16 64°    0.85
5          C1-C2-C3-S4 112°; C2-C3-S4-C5 60°; C3-S4-C5-C6 168°; C5-C6-C7-C8 -156°; C2-C3-C15-F16 64°    0.86